Heats of reaction (computed, isolated molecules, 298.15 K, ±3 kJ/mol):

| reaction | heat of reaction (kJ/mol) | Gibbs energy of reaction (kJ/mol) |
| --- | --- | --- |
| C=CCC(=O)N(C)CC(=O)O + O ⇌ CN(CC(=O)O)C(=O)CCCO | -46 | 1 |
| C=CCC(=O)N(C)CC(=O)O + C=CC=C ⇌ CN(CC(=O)O)C(=O)CC1CC=CCC1 | -168 | -105 |
| C=CCC(=O)N(C)CC(=O)O + Br ⇌ CN(CC(=O)O)C(=O)CCCBr | -75 | -32 |
| C=CCC(=O)N(C)CC(=O)O + CO ⇌ C=CCC(=O)N(C)CC(=O)OC + O | -22 | -17 |
| C=CCC(=O)N(C)CC(=O)O + [H][H] ⇌ CCCC(=O)N(C)CC(=O)O | -128 | -94 |
| C=CCC(=O)N(C)CC(=O)O + BrBr ⇌ CN(CC(=O)O)C(=O)CC(Br)CBr | -124 | -76 |
| C=CCC(=O)N(C)CC(=O)O + Br ⇌ CC(Br)CC(=O)N(C)CC(=O)O | -84 | -40 |
| C=CCC(=O)N(C)CC(=O)O + Cl ⇌ CN(CC(=O)O)C(=O)CCCCl | -70 | -27 |
| C=CCC(=O)N(C)CC(C)(C)C + Br ⇌ CN(CC(C)(C)C)C(=O)CCCBr | -80 | -31 |
| C=CCC(=O)N(C)CC(C)(C)C + Cl ⇌ CN(CC(C)(C)C)C(=O)CCCCl | -71 | -27 |
| C=CCC(=O)N(C)CC(C)(C)C + C=CC=C ⇌ CN(CC(C)(C)C)C(=O)CC1CC=CCC1 | -170 | -107 |
| C=CCC(=O)N(C)CC(C)(C)C + O ⇌ C=CCC(=O)O + CNCC(C)(C)C | 25 | 13 |
| C=CCC(=O)N(C)CC(C)(C)C + ClCl ⇌ C=CCC(=O)N(C)C(Cl)C(C)(C)C + Cl | -126 | -123 |
| C=CCC(=O)N(C)CC(C)(C)C + C ⇌ C=CC + CC(=O)N(C)CC(C)(C)C | 7 | -4 |
| C=CCC(=O)N(C)CC(C)(C)C + Cl ⇌ CC(Cl)CC(=O)N(C)CC(C)(C)C | -79 | -33 |
| C=CCC(=O)N(C)CC(C)(C)C + Br ⇌ CC(Br)CC(=O)N(C)CC(C)(C)C | -86 | -40 |
| C=CCC(=O)N(C)CC(C)=O + BrBr ⇌ CC(=O)CN(C)C(=O)CC(Br)CBr | -122 | -73 |
| C=CCC(=O)N(C)CC(C)=O + ClCl ⇌ C=CCC(=O)N(CCl)CC(C)=O + Cl | -126 | -126 |
| C=CCC(=O)N(C)CC(C)=O + C ⇌ C=CC + CC(=O)CN(C)C(C)=O | 8 | -4 |
| C=CCC(=O)N(C)CC(C)=O + [H][H] ⇌ CCCC(=O)N(C)CC(C)=O | -128 | -94 |
| C=CCC(=O)N(C)CC(C)=O + [H][H] ⇌ C=CCC(=O)N(C)CC(C)O | -66 | -28 |
| C=CCC(=O)N(C)CC(C)=O + Cl ⇌ CC(=O)CN(C)C(=O)CC(C)Cl | -77 | -32 |
| C=CCC(=O)N(C)CC(C)=O + Br ⇌ CC(=O)CN(C)C(=O)CCCBr | -80 | -34 |
| C=CCC(=O)N(C)CC(C)=O + ClCl ⇌ C=CCC(=O)N(C)CC(=O)CCl + Cl | -103 | -102 |
| C=CCC(=O)N(C)CC(N)=O + O ⇌ C=CCC(=O)O + CNCC(N)=O | 25 | 16 |
| C=CCC(=O)N(C)CC(N)=O + Br ⇌ CC(Br)CC(=O)N(C)CC(N)=O | -84 | -37 |
| C=CCC(=O)N(C)CC(N)=O + [H][H] ⇌ CCCC(=O)N(C)CC(N)=O | -130 | -93 |
| C=CCC(=O)N(C)CC(N)=O + ClCl ⇌ C=CCC(=O)N(C)C(Cl)C(N)=O + Cl | -112 | -111 |
| C=CCC(=O)N(C)CC(N)=O + ClCl ⇌ C=CCC(=O)N(CCl)CC(N)=O + Cl | -127 | -123 |
| C=CCC(=O)N(C)CC(N)=O + O ⇌ CN(CC(N)=O)C(=O)CCCO | -45 | 5 |
| C=CCC(=O)N(C)CC(N)=O + Cl ⇌ CC(Cl)CC(=O)N(C)CC(N)=O | -76 | -30 |
| C=CCC(=O)N(C)CC(N)=O + O ⇌ C=CCC(=O)N(C)CC(=O)O + N | 13 | 15 |